Vibrations of C#Cc1ccnc2cnncc12, C9H5N3 (computed, gas phase, harmonic)

Harmonic vibrations (cm^-1): 100, 122, 167, 186, 341, 345, 434, 442, 448, 509, 552, 593, 609, 657, 671, 683, 743, 822, 841, 876, 886, 931, 950, 967, 997, 1055, 1110, 1208, 1270, 1279, 1309, 1344, 1377, 1452, 1463, 1480, 1595, 1631, 1633, 2170, 3176, 3183, 3193, 3215, 3457
Zero-point energy: 3.253 eV
Entropy at 298.15 K (vibrations below 60 cm^-1 counted as 60): 386.2 J/(mol K)
Rotational constants (GHz): 1.529, 0.970, 0.593